# Deprotonation enthalpies, calculated (isolated molecules, 298.15 K, from a machine-learned potential, ±0.5 kcal/mol)

## Cc1nonc1CO

| ion formed | atom | deprotonation enthalpy (kcal/mol) |
| --- | --- | --- |
| Cc1nonc1C[O-] | O | 358.9 |

## COC(CCCO)OC

| ion formed | atom | deprotonation enthalpy (kcal/mol) |
| --- | --- | --- |
| COC(CCC[O-])OC | O | 371.2 |

## C#CC[N+](=O)[O-]

| ion formed | atom | deprotonation enthalpy (kcal/mol) |
| --- | --- | --- |
| C#C[CH-][N+](=O)[O-] | C | 339.2 |
| [C-]#CC[N+](=O)[O-] | C | 363.8 |